**Heats of reaction, computed (isolated molecules, 298.15 K, ±0.5 kcal/mol)**

reaction: reaction enthalpy (kcal/mol), ΔG (kcal/mol)
C=CCC=C(C)O + hydrogen chloride (Cl) → C=CCC(Cl)C(C)O: -11.0, -0.3
C=CCC=C(C)O + hydrogen chloride (Cl) → CC(O)=CCC(C)Cl: -18.2, -7.1
C=CCC=C(C)O + 1,3-butadiene (C=CC=C) → CC(O)=CCC1CC=CCC1: -39.5, -24.9
C=CCC=C(C)O + water (O) → CC(O)=CCC(C)O: -15.0, -3.3
C=CCC=C(C)O + 1,3-butadiene (C=CC=C) → C=CCC1CC=CCC1(C)O: -36.2, -20.6
C=CCC=C(C)O + bromine (BrBr) → C=CCC(Br)C(C)(O)Br: -26.4, -13.9
C=CCC=C(C)O + chlorine (ClCl) → C=CCC=C(O)CCl + hydrogen chloride (Cl): -26.1, -26.0
C=CCC=C(C)O + methane (C) → C=C(C)O + 1-butene (C=CCC): 4.5, 2.3